## Conformers of O=C1OC[C@H](c2cccs2)[C@H]1Oc1ccccc1 (calculated, gas phase, atoms numbered as in the SMILES, hydrogens last, ±0.1 kcal/mol)

conformer: shape, energy above the lowest (kcal/mol)
1: C4-C5-C6-C7 130°; C5-C11-O12-C13 -152°; C11-O12-C13-C14 -26°, 0.00
2: C4-C5-C6-C7 -129°; C5-C11-O12-C13 -151°; C11-O12-C13-C14 154°, 0.09
3: C4-C5-C6-C7 -29°; C5-C11-O12-C13 -163°; C11-O12-C13-C14 163°, 0.20
4: C4-C5-C6-C7 -32°; C5-C11-O12-C13 -79°; C11-O12-C13-C14 -2°, 0.27
5: C4-C5-C6-C7 -53°; C5-C11-O12-C13 -149°; C11-O12-C13-C14 151°, 0.62